**Bonds broken and formed (computed, gas phase, 298.15 K, bond dissociation enthalpies in kJ/mol, from a machine-learned potential, ±2 kJ/mol)**

COC1CN(CO)CCO1 + S -> CS + OCN1CCOC(O)C1: ΔH -26 kJ/mol
  broken: C-O in COC1CN(CO)CCO1 353, S-H in S 380
  formed: C-S in CS 311, O-H in OCN1CCOC(O)C1 448

CCCC=CC(C)=O + N -> CCCC=CC(N)=O + C: ΔH -46 kJ/mol
  broken: C-C in CCCC=CC(C)=O 351, N-H in N 449
  formed: C-N in CCCC=CC(N)=O 408, C-H in C 438